Conformers of CC(C)NN[C@@H]1C[C@H](Br)CC[C@H](C(=O)Cc2cscn2)N1 (computed, gas phase, atoms numbered as in the SMILES, hydrogens last, ±0.1 kcal/mol)

| conformer | shape | ΔE (kcal/mol) |
| --- | --- | --- |
| 1 | C1-C2-N4-N5 60°; C2-N4-N5-C6 -143°; N4-N5-C6-C7 -172°; C11-C12-C13-O14 75°; C12-C13-C15-C16 67°; hydrogen bond N4-H···N21 2.26 Å; hydrogen bond N21-H···N20 2.16 Å | 0.00 |
| 2 | C1-C2-N4-N5 70°; C2-N4-N5-C6 102°; N4-N5-C6-C7 170°; C11-C12-C13-O14 -102°; C12-C13-C15-C16 -120°; hydrogen bond N4-H···N21 2.22 Å | 0.48 |
| 3 | C1-C2-N4-N5 -63°; C2-N4-N5-C6 -92°; N4-N5-C6-C7 -72°; C11-C12-C13-O14 -1°; C12-C13-C15-C16 -152° | 1.62 |
| 4 | C1-C2-N4-N5 -70°; C2-N4-N5-C6 -147°; N4-N5-C6-C7 -171°; C11-C12-C13-O14 -107°; C12-C13-C15-C16 140°; hydrogen bond N4-H···N21 2.22 Å | 1.77 |
| 5 | C1-C2-N4-N5 168°; C2-N4-N5-C6 151°; N4-N5-C6-C7 -77°; C11-C12-C13-O14 -129°; C12-C13-C15-C16 48° | 1.84 |